**Computed isomers (isolated molecules, 298.15 K)**

C12H13NO5 (±3 kJ/mol):

isomer: ΔH relative to the lowest isomer listed (kJ/mol)
COC(=O)COC(=O)c1cccc(NC(C)=O)c1: 26.5
CC(=O)NCOC(=O)c1cccc(OC(C)=O)c1: 3.2
COC(=O)c1cccc(C(=O)OCNC(C)=O)c1: 1.4
CC(=O)Nc1cccc(C(=O)OCOC(C)=O)c1: 0.0

C12H13F3OS (±3 kJ/mol):

CCCC(=S)OCc1ccc(C(F)(F)F)cc1: 60.1
CC(=O)CCSCc1ccc(C(F)(F)F)cc1: 23.3
O[C@H](Cc1ccc2c(c1)CCCS2)C(F)(F)F: 5.4
CCCSC(=O)Cc1ccc(C(F)(F)F)cc1: 0.0

C14H26N2O (±1.1 kJ/mol):

C1CC[C@H]2OCCCC[C@H]3CNCC[C@@]32NC1: 22.0
C1CC[C@H]2OCCCC[C@@H]3CNCC[C@@]32NC1: 8.9
C1CC[C@H]2OCCCC[C@H]3CNCC[C@]32NC1: 6.7
C1CC[C@H]2OCCCC[C@@H]3CNCC[C@]32NC1: 0.0